Geometry (calculated, isolated molecules, Å, at the energy minimum)

11
C4H2FNO2S
N -0.4094 0.6859 1.6639
F -2.1326 -0.1479 -0.6644
C 1.3563 -0.0270 0.1117
C -0.8137 -0.2294 -0.6864
C 0.0329 0.1567 0.3926
S 1.5668 -0.6626 -1.4468
H -0.5158 -1.0490 -2.6902
O 0.4586 0.9873 2.4720
C -0.1158 -0.6954 -1.7568
H 2.1849 0.1881 0.7625
O -1.6122 0.7933 1.8418
SMILES: O=[N+]([O-])c1cscc1F

38
C16H18N2O2
N 1.6747 0.6066 -1.6746
O -0.5954 0.6260 1.6284
C -4.0490 0.7571 1.8383
N 1.5748 1.4280 -2.7222
C -0.5309 -1.0289 -0.1127
H 3.2553 1.0409 1.4626
H 0.5783 4.2328 -1.1597
H 0.7506 2.6698 0.8086
C 0.1113 -1.5113 2.2139
C 1.3980 1.0392 -0.4441
H -1.4705 -1.7099 3.7294
C -0.9213 -1.5070 -1.1499
H -2.0046 -1.9057 2.0533
C -0.2739 -1.5084 -3.5226
C 0.9926 2.3563 -0.1949
C -1.2527 -2.0380 -2.4682
C -1.3223 -1.3681 2.7082
C 0.1314 -0.4829 1.0815
H -0.5235 -1.9575 -4.4839
H -1.1938 -3.1267 -2.4443
C -1.5603 0.1455 2.5778
H -5.0395 0.9987 1.5428
H -1.3495 0.6497 3.5230
C 1.1998 2.6847 -2.5263
H -2.2736 -1.7645 -2.7423
C -2.9197 0.4864 2.1594
H 2.6318 -0.2156 2.5198
C 2.3425 0.5764 1.8327
O 1.0571 -1.8532 -3.2293
H 0.3527 -2.5124 1.8659
C 1.5305 0.0236 0.6642
H 0.8146 -1.2158 2.9909
H 1.1432 3.2892 -3.4206
H 1.7769 1.3217 2.3895
H 2.0454 -0.8338 0.2283
C 0.8912 3.2050 -1.2700
H 1.4135 -1.1729 -2.6394
H -0.3855 -0.4249 -3.6136
SMILES: C#C[C@H]1CC[C@](C#CCCO)([C@H](C)c2cccnn2)O1

38
C16H18N2O2
H 0.9730 0.3704 3.8165
C -1.4473 0.6849 -1.1003
C -1.4902 -0.7910 -0.7961
N -1.6060 2.8238 -0.2448
H -1.0909 1.6846 3.0988
C -1.2211 3.3155 -1.4155
H 1.7740 -4.0063 -0.6328
H -3.5130 -0.7688 -0.0496
O 0.7755 -1.0463 -1.5034
O 0.0563 3.1535 2.1947
C -0.0816 -1.2574 -0.3715
C -2.5370 -1.1454 0.2510
H -0.5588 -3.2841 -0.8871
N -1.7381 1.5044 -0.0934
C 0.0324 -2.7629 -0.1316
C 0.3820 -0.4959 0.7972
C 4.2055 -0.7617 -1.0907
H -2.6066 -2.2258 0.3688
C -1.0467 1.1566 -2.3560
H 2.0758 -2.7344 0.5578
C 3.1409 -1.3018 -1.2553
H 0.0686 2.5395 4.1235
H 5.1359 -0.2729 -0.9414
H -1.1271 4.3915 -1.4528
H -1.6988 -1.3235 -1.7271
C 0.9509 1.0046 2.9272
C 1.5241 -2.9884 -0.3447
H 1.8832 -2.4754 -2.4339
H -0.8103 0.4592 -3.1457
H -0.3054 -3.0582 0.8580
H -0.6421 2.9589 -3.4610
H -2.2869 -0.6961 1.2086
C 1.8620 -1.9825 -1.4607
C -0.9448 2.5160 -2.5238
C -0.0868 2.1119 3.1318
C 0.6720 0.1766 1.7571
H 1.9332 1.4678 2.8291
H -0.6056 3.0590 1.4992
SMILES: C#C[C@H]1CC[C@](C#CCCO)([C@@H](C)c2cccnn2)O1

38
C16H18N2O2
H 1.3926 -4.7306 3.1407
C 0.7473 2.4347 -2.6200
C -0.3881 3.3265 -2.1027
C 1.9390 -3.0563 1.7124
C 0.7526 -2.2496 -0.9923
H 2.5712 -3.4697 -0.8038
O 1.3328 -0.9197 0.8681
H -0.4492 4.2131 -2.7340
H -0.4502 -0.5607 2.8989
C -0.9986 -0.8434 0.2449
C -1.1705 0.3840 1.1046
H -1.9416 -1.8857 -1.3919
C 2.2868 -1.9803 0.7729
H -1.7424 2.1838 -1.3312
C -2.0090 -0.9199 -0.8926
H 0.5325 -2.1975 -2.0543
C -1.4638 2.6255 2.5077
C 0.7417 0.2299 -1.1301
C 0.4539 -0.9272 -0.2768
H -3.0205 -0.8030 -0.5076
H 2.8365 -1.7830 -1.2959
C 2.2286 -2.4459 -0.6814
H -1.8336 -0.1355 -1.6253
C -0.8317 0.3509 2.4632
H 0.1617 -3.0476 -0.5389
C 0.8211 1.2075 -1.8339
H -0.7475 1.5589 4.2410
H 3.2609 -1.5728 1.0399
N -1.6273 1.4896 0.5196
C 1.6447 -3.9477 2.4691
H -1.1133 -1.7122 0.8988
H 0.5532 2.1849 -3.6639
C -0.9864 1.5057 3.1891
H 1.6942 2.9762 -2.5758
H -1.6091 3.5734 3.0066
O -1.6333 2.6762 -2.1604
H -0.1637 3.6483 -1.0826
N -1.7713 2.6193 1.2182
SMILES: C#C[C@H]1CC[C@@](C#CCCO)([C@H](C)c2cccnn2)O1